Geometry and vibrations, calculated (isolated molecules, Å, at the energy minimum)

**CN(CCc1cn[nH]n1)[C@@H]1SC[C@@H]2NOC[C@H]2S1, C10H17N5OS2**

35
C10H17N5OS2
N 1.19 3.41 2.61
H 0.75 -3.25 -2.87
H -1.77 -1.60 0.83
H 2.11 0.85 3.14
H -3.25 -3.67 -3.03
H -1.42 1.07 -1.31
C -0.83 -3.11 -1.27
C -0.69 -1.51 0.70
C -1.36 0.00 -1.10
C 0.93 0.03 -0.31
H -0.24 -1.46 1.69
H 1.32 -0.61 -1.11
C 1.47 0.96 2.27
C 0.67 4.09 0.41
S 1.15 1.72 -0.99
H 2.61 2.55 1.38
S 2.06 -0.27 1.08
H 1.45 4.45 -0.27
H -0.32 -3.61 0.72
C -0.16 -2.78 0.03
C 0.65 2.58 0.50
N -0.45 -0.23 0.02
N -2.34 -3.50 -2.65
H 0.44 0.74 2.55
H 0.91 -2.72 -0.12
H 0.25 3.19 2.95
H -0.29 4.51 0.12
O 1.00 4.55 1.74
C -0.28 -3.29 -2.55
N -2.15 -3.25 -1.37
N -1.26 -3.54 -3.41
H -1.05 -0.50 -2.02
H -2.35 -0.37 -0.83
C 1.58 2.35 1.69
H -0.35 2.22 0.78

Harmonic vibrations (cm^-1): 17, 32, 50, 59, 88, 100, 117, 141, 199, 221, 237, 259, 281, 296, 304, 320, 350, 355, 401, 428, 446, 488, 539, 544, 564, 655, 701, 715, 720, 723, 750, 797, 802, 819, 864, 869, 905, 933, 950, 954, 991, 995, 1024, 1030, 1034, 1063, 1082, 1102, 1139, 1141, 1150, 1162, 1163, 1176, 1200, 1206, 1224, 1227, 1260, 1270, 1272, 1282, 1296, 1301, 1319, 1345, 1348, 1370, 1381, 1398, 1403, 1417, 1448, 1457, 1469, 1482, 1487, 1489, 1507, 1523, 1527, 1569, 2951, 2990, 3042, 3043, 3045, 3047, 3065, 3070, 3094, 3101, 3102, 3114, 3116, 3146, 3267, 3389, 3681
Zero-point energy: 7.810 eV
Entropy at 298.15 K (vibrations below 60 cm^-1 counted as 60): 555.8 J/(mol K)
Rotational constants (GHz): 0.878, 0.178, 0.167

**CN(CCc1cn[nH]n1)[C@@H]1SC[C@H]2NOC[C@@H]2S1, C10H17N5OS2**

35
C10H17N5OS2
N 3.21 -2.67 -0.10
H -0.18 -0.62 1.85
C 1.54 2.20 1.50
H -2.21 2.59 -1.43
O -3.21 -0.70 -3.31
H -1.82 -2.01 -2.55
C -0.01 1.07 0.05
H -3.59 2.17 -0.41
H 2.38 2.01 2.17
H 3.57 -0.63 0.20
S -0.17 -0.52 -0.83
C 3.09 -1.52 0.55
C -1.84 -1.03 -3.00
C 2.27 -1.72 1.67
N -3.59 0.50 -2.60
S -1.60 1.71 0.74
C 1.78 -0.75 2.70
H 1.92 2.74 0.64
C 0.60 0.07 2.19
H 0.34 1.81 -0.68
H -0.95 0.89 -2.58
H 1.48 -1.30 3.58
C -1.38 0.05 -2.03
H -3.29 1.26 -3.22
H 2.59 -0.08 2.99
H 2.38 -4.47 0.37
C -2.62 1.83 -0.75
H 0.18 0.66 3.01
H -1.25 -1.04 -3.92
H 0.81 2.82 2.02
N 1.89 -3.00 1.69
N 0.98 0.92 1.07
H -3.07 -0.26 -0.75
N 2.48 -3.50 0.62
C -2.71 0.49 -1.44

Harmonic vibrations (cm^-1): 8, 27, 44, 49, 79, 98, 118, 138, 160, 208, 226, 236, 245, 272, 282, 298, 343, 349, 386, 420, 440, 462, 519, 544, 577, 658, 702, 709, 718, 739, 761, 783, 800, 827, 862, 873, 906, 942, 956, 971, 992, 998, 1023, 1032, 1055, 1079, 1085, 1101, 1136, 1138, 1152, 1159, 1160, 1171, 1199, 1202, 1210, 1224, 1246, 1264, 1269, 1278, 1304, 1333, 1340, 1343, 1355, 1372, 1387, 1393, 1406, 1427, 1448, 1460, 1476, 1482, 1494, 1499, 1504, 1515, 1526, 1573, 2988, 2990, 3011, 3032, 3048, 3052, 3055, 3074, 3087, 3098, 3104, 3111, 3112, 3127, 3279, 3388, 3686
Zero-point energy: 7.798 eV
Entropy at 298.15 K (vibrations below 60 cm^-1 counted as 60): 564.1 J/(mol K)
Rotational constants (GHz): 0.557, 0.237, 0.182

**CN(CCc1cn[nH]n1)[C@@H]1SC[C@H]2NOC[C@H]2S1, C10H17N5OS2**

35
C10H17N5OS2
C 3.11 -0.96 -0.62
C -2.82 -0.30 0.42
H 2.07 -2.09 0.88
H -1.95 -0.34 -2.13
C 1.15 0.77 -1.65
H 0.38 -0.51 0.93
N -0.19 0.75 -2.13
H -1.18 1.03 0.48
C -0.67 2.06 -2.56
H 2.01 1.33 2.61
N -4.46 -1.57 0.71
C 2.48 -1.08 0.75
H -1.93 -0.94 2.39
H 3.96 -0.01 1.62
C -1.90 0.66 -0.24
H -5.34 -2.03 0.54
H -1.65 1.94 -3.01
H -0.70 -0.95 -1.07
H 3.75 -0.08 -0.69
H 0.79 0.17 3.17
C 1.36 -0.06 1.05
H -0.75 2.78 -1.73
H 3.72 -1.84 -0.84
O 2.66 -0.61 2.96
N 3.47 -0.88 1.81
N -3.96 -0.69 -0.16
C -2.70 -0.99 1.64
S 1.49 1.43 0.05
C 1.65 0.30 2.52
N -3.76 -1.79 1.80
S 1.85 -0.90 -1.91
H -2.47 1.51 -0.60
H 0.01 2.46 -3.30
C -1.18 -0.04 -1.42
H 1.70 1.47 -2.28

Harmonic vibrations (cm^-1): 15, 25, 48, 54, 86, 107, 139, 155, 164, 204, 239, 260, 273, 292, 307, 324, 343, 370, 382, 398, 463, 500, 515, 538, 635, 672, 694, 702, 720, 747, 757, 767, 783, 818, 858, 874, 888, 906, 940, 981, 991, 1013, 1022, 1026, 1037, 1053, 1079, 1082, 1132, 1137, 1141, 1154, 1168, 1192, 1197, 1204, 1229, 1242, 1257, 1270, 1275, 1291, 1292, 1307, 1338, 1356, 1370, 1377, 1378, 1392, 1402, 1417, 1460, 1464, 1468, 1487, 1495, 1499, 1512, 1512, 1525, 1567, 2985, 3010, 3042, 3062, 3068, 3069, 3071, 3078, 3097, 3099, 3121, 3122, 3124, 3125, 3265, 3376, 3683
Zero-point energy: 7.820 eV
Entropy at 298.15 K (vibrations below 60 cm^-1 counted as 60): 556.3 J/(mol K)
Rotational constants (GHz): 0.469, 0.249, 0.194

**CN(CCl)[C@@H](CCOB(O)O)[C@@H]1CNC[C@@H]1CO, C10H22BClN2O4**

40
C10H22BClN2O4
C -0.21 0.27 0.02
H 0.65 -2.05 0.81
O 1.00 1.76 2.26
H 1.63 -1.87 -3.02
H -1.04 -2.50 1.03
H 0.57 3.06 -1.70
C -0.85 0.45 1.40
Cl -2.84 2.55 -0.33
O 1.57 0.11 -2.64
H 1.41 2.28 -0.35
O 1.19 0.34 4.22
C -0.41 1.67 2.18
H -2.19 0.73 -1.70
B 1.72 1.09 3.20
H -1.94 0.48 1.30
H -1.59 2.30 -2.32
H -0.77 2.58 1.71
C 1.28 -1.21 -2.22
C -0.54 -2.93 -1.99
H -1.62 -3.06 -2.13
C -0.21 -1.45 -1.99
C 0.43 2.57 -0.74
H -1.79 -1.03 -0.62
H -0.86 1.65 3.18
C -0.70 -1.05 -0.58
H -0.75 -0.93 -2.78
H -0.54 -4.21 -0.36
N -0.39 1.39 -0.93
H -0.01 3.29 -0.05
N -0.08 -3.37 -0.67
H -0.61 -0.44 1.98
H 1.85 -1.46 -1.32
H 0.23 0.32 4.25
O 3.07 1.19 3.10
H -0.03 -3.48 -2.78
C -1.66 1.64 -1.46
H 0.87 0.20 0.15
C -0.28 -2.26 0.28
H 3.51 0.70 3.80
H 0.92 0.68 -2.21

Harmonic vibrations (cm^-1): 27, 33, 45, 50, 63, 78, 97, 128, 132, 146, 156, 167, 174, 205, 220, 249, 287, 328, 344, 355, 367, 412, 433, 438, 473, 482, 524, 525, 541, 565, 586, 596, 616, 679, 706, 757, 810, 820, 850, 895, 921, 937, 953, 959, 995, 1004, 1016, 1029, 1038, 1057, 1079, 1094, 1101, 1124, 1134, 1147, 1152, 1160, 1163, 1181, 1225, 1227, 1234, 1251, 1260, 1280, 1288, 1305, 1321, 1334, 1343, 1352, 1371, 1373, 1388, 1403, 1404, 1413, 1426, 1434, 1448, 1466, 1472, 1475, 1477, 1489, 1508, 1525, 1528, 1529, 1538, 1558, 2972, 3002, 3007, 3008, 3010, 3032, 3037, 3049, 3056, 3062, 3078, 3086, 3088, 3094, 3115, 3137, 3155, 3197, 3578, 3694, 3894, 3901
Zero-point energy: 9.392 eV
Entropy at 298.15 K (vibrations below 60 cm^-1 counted as 60): 610.2 J/(mol K)
Rotational constants (GHz): 0.378, 0.284, 0.215

**CN(CCl)[C@@H](CCOB(O)O)[C@@H]1CNC[C@H]1CO, C10H22BClN2O4**

40
C10H22BClN2O4
H 2.34 2.82 -1.38
H -1.95 -1.70 -0.77
C -1.15 0.21 -0.18
H -2.34 -2.66 -2.70
H 1.02 -1.83 2.76
N -0.62 -0.66 2.07
H -0.80 1.11 -0.70
C 0.36 -1.02 3.09
C 2.20 2.36 -0.41
H 3.13 2.49 0.16
H 0.33 3.14 -0.30
O -2.97 -2.24 -3.28
C -1.57 -0.79 -1.24
H 0.96 -0.16 3.37
H -0.32 2.12 1.60
H -0.71 -1.06 -1.85
C 1.13 0.63 0.86
H -2.02 0.52 0.40
H -0.18 -1.36 3.97
O 3.74 0.21 -1.88
C 1.85 0.87 -0.47
H -2.47 -1.25 1.34
C -0.05 -0.34 0.74
Cl -1.26 -3.28 1.46
H 0.34 -1.28 0.31
H -2.10 -1.72 3.03
B -3.20 -0.92 -3.03
N 1.11 3.01 0.32
O -2.57 -0.19 -2.05
H -4.21 0.63 -3.58
H 2.75 -1.09 -0.60
O -4.12 -0.30 -3.82
H 1.29 2.28 2.28
C 0.74 2.04 1.37
H 3.17 -0.05 -2.61
H 1.86 0.19 1.54
H 3.77 0.15 0.13
C -1.70 -1.55 2.04
C 3.05 -0.04 -0.66
H 1.16 0.71 -1.31

Harmonic vibrations (cm^-1): 18, 34, 36, 40, 56, 69, 86, 107, 118, 141, 165, 176, 180, 206, 222, 240, 249, 273, 302, 312, 370, 414, 434, 439, 447, 468, 502, 524, 532, 541, 584, 612, 674, 681, 707, 788, 810, 844, 871, 881, 894, 942, 954, 961, 992, 1012, 1015, 1031, 1044, 1053, 1090, 1099, 1111, 1120, 1123, 1131, 1148, 1150, 1152, 1160, 1184, 1222, 1236, 1275, 1286, 1291, 1314, 1322, 1327, 1333, 1336, 1343, 1359, 1365, 1373, 1381, 1396, 1409, 1420, 1424, 1456, 1460, 1467, 1469, 1500, 1501, 1505, 1512, 1516, 1520, 1527, 1536, 2939, 2997, 3004, 3005, 3009, 3027, 3042, 3045, 3064, 3070, 3082, 3105, 3106, 3112, 3128, 3130, 3144, 3206, 3519, 3845, 3897, 3907
Zero-point energy: 9.378 eV
Entropy at 298.15 K (vibrations below 60 cm^-1 counted as 60): 620.3 J/(mol K)
Rotational constants (GHz): 0.351, 0.238, 0.180

**CN(CCl)C(F)(F)n1nc([N+](=O)[O-])nc1F, C5H5ClF3N5O2**

21
C5H5ClF3N5O2
C -0.77 -0.67 -1.16
H 1.05 0.75 -2.36
N 0.18 -1.48 2.26
H 0.21 2.30 -2.24
H 1.00 1.60 -0.81
O 2.65 -1.35 3.39
N 2.58 -0.94 2.24
C 0.44 1.38 -1.72
H -2.70 0.96 -0.58
C 1.28 -1.07 1.59
O 3.47 -0.44 1.58
N -0.83 0.71 -1.43
C -0.70 -1.43 1.31
C -1.75 1.47 -0.66
F -2.01 -1.18 -1.13
N 1.15 -0.79 0.32
Cl -1.20 1.80 1.05
F -0.07 -1.29 -2.10
F -1.96 -1.72 1.44
H -1.86 2.44 -1.11
N -0.17 -1.05 0.13

Harmonic vibrations (cm^-1): 26, 31, 49, 62, 116, 136, 174, 186, 194, 231, 250, 301, 320, 332, 387, 400, 442, 480, 530, 564, 577, 658, 659, 677, 702, 719, 765, 788, 858, 941, 983, 1024, 1063, 1154, 1162, 1197, 1227, 1238, 1287, 1316, 1339, 1339, 1394, 1427, 1449, 1472, 1501, 1506, 1521, 1556, 1622, 1634, 3058, 3130, 3134, 3184, 3207
Zero-point energy: 3.576 eV
Entropy at 298.15 K (vibrations below 60 cm^-1 counted as 60): 508.3 J/(mol K)
Rotational constants (GHz): 0.700, 0.360, 0.356